# Bonds broken and formed, calculated (gas phase, 298.15 K, bond dissociation enthalpies in kJ/mol, ±2 kJ/mol)

NC(Cl)C(=O)NCCc1ccccc1 + O (water) → NC(Cl)C(=O)NCCO + c1ccccc1 (benzene): ΔH 61.5 kJ/mol
  broken: C-C in NC(Cl)C(=O)NCCc1ccccc1 440.5, O-H in O (water) 496.4
  formed: C-O in NC(Cl)C(=O)NCCO 404.4, C-H in c1ccccc1 (benzene) 471.0

CC(=O)NCCCCS(C)(=O)=O + CCl (chloromethane) → CCCNC(C)=O + CS(=O)(=O)CCCl: ΔH 9.0 kJ/mol
  broken: C-C in CC(=O)NCCCCS(C)(=O)=O 381.5, C-Cl in CCl (chloromethane) 349.7
  formed: C-C in CCCNC(C)=O 377.7, C-Cl in CS(=O)(=O)CCCl 344.5